# Conformers, calculated (gas phase, atoms numbered as in the SMILES, hydrogens last, ±0.1 kcal/mol)

## C=Cc1cc([C@H](O)c2nnc[nH]2)cc(N)c1C(C)=O

{"conformer": "1", "shape": "C1-C2-C3-C4 -38°; C4-C5-C6-O7 -167°; C5-C6-O7-H25 -177°; C5-C6-C8-N9 -148°; C13-C14-N15-H29 -160°; hydrogen bond N15-H···O19 1.93 Å", "delta_e_kcal_per_mol": 0.00}
{"conformer": "2", "shape": "C1-C2-C3-C4 -34°; C4-C5-C6-O7 22°; C5-C6-O7-H25 -178°; C5-C6-C8-N9 -143°; C13-C14-N15-H29 -16°; hydrogen bond N15-H···O19 1.97 Å", "delta_e_kcal_per_mol": 0.37}
{"conformer": "3", "shape": "C1-C2-C3-C4 -142°; C4-C5-C6-O7 -166°; C5-C6-O7-H25 -173°; C5-C6-C8-N9 -163°; C13-C14-N15-H29 16°; hydrogen bond N15-H···O19 2.10 Å", "delta_e_kcal_per_mol": 0.46}
{"conformer": "4", "shape": "C1-C2-C3-C4 -142°; C4-C5-C6-O7 -178°; C5-C6-O7-H25 178°; C5-C6-C8-N9 -138°; C13-C14-N15-H29 153°; hydrogen bond N15-H···O19 2.09 Å", "delta_e_kcal_per_mol": 0.52}
{"conformer": "5", "shape": "C1-C2-C3-C4 37°; C4-C5-C6-O7 6°; C5-C6-O7-H25 177°; C5-C6-C8-N9 -130°; C13-C14-N15-H29 15°; hydrogen bond N15-H···O19 1.95 Å", "delta_e_kcal_per_mol": 0.67}

## COC(=O)C1(NC(C)=O)CCCCC1

{"conformer": "1", "shape": "C1-O2-C3-O4 5°; O2-C3-C5-N6 37°; C3-C5-N6-C7 49°; C5-N6-C7-C8 -174°; C3 on C5 equatorial; N6 on C5 axial", "delta_e_kcal_per_mol": 0.00}
{"conformer": "2", "shape": "C1-O2-C3-O4 -6°; O2-C3-C5-N6 -45°; C3-C5-N6-C7 -46°; C5-N6-C7-C8 177°; C3 on C5 axial; N6 on C5 equatorial", "delta_e_kcal_per_mol": 0.68}
{"conformer": "3", "shape": "C1-O2-C3-O4 0°; O2-C3-C5-N6 -32°; C3-C5-N6-C7 -51°; C5-N6-C7-C8 -16°; C3 on C5 equatorial; N6 on C5 axial", "delta_e_kcal_per_mol": 4.09}
{"conformer": "4", "shape": "C1-O2-C3-O4 -1°; O2-C3-C5-N6 173°; C3-C5-N6-C7 -178°; C5-N6-C7-C8 -176°", "delta_e_kcal_per_mol": 5.08}
{"conformer": "5", "shape": "C1-O2-C3-O4 1°; O2-C3-C5-N6 -146°; C3-C5-N6-C7 50°; C5-N6-C7-C8 1°; C3 on C5 equatorial; N6 on C5 axial", "delta_e_kcal_per_mol": 5.25}

## C/C(=C\N(C)C)c1cccs1

{"conformer": "1", "shape": "C2-C3-N4-C5 -162°; C1-C2-C7-C8 7°", "delta_e_kcal_per_mol": 0.00}
{"conformer": "2", "shape": "C2-C3-N4-C5 -67°; C1-C2-C7-C8 151°", "delta_e_kcal_per_mol": 0.57}
{"conformer": "3", "shape": "C2-C3-N4-C5 -146°; C1-C2-C7-C8 -151°", "delta_e_kcal_per_mol": 1.88}

## CC(=O)[C@H]1CCCCCC[C@@H]1[N+](=O)[O-]

{"conformer": "1", "shape": "C1-C2-C4-C5 84°; C10-C11-N12-O13 -119°", "delta_e_kcal_per_mol": 0.00}
{"conformer": "2", "shape": "C1-C2-C4-C5 88°; C10-C11-N12-O13 56°", "delta_e_kcal_per_mol": 0.19}
{"conformer": "3", "shape": "C1-C2-C4-C5 79°; C10-C11-N12-O13 -112°", "delta_e_kcal_per_mol": 1.64}